## Calculated bond lengths and angles of C=CCC[P@@H]C1CC1 (isolated molecules, atoms numbered as in the SMILES, hydrogens last)

| bond | length (Å) |
| --- | --- |
| C1=C2 | 1.332 |
| C2-C3 | 1.496 |
| C3-C4 | 1.531 |
| C4-P5 | 1.848 |
| P5-C6 | 1.815 |
| C6-C7 | 1.510 |
| C7-C8 | 1.495 |
| C8-C6 | 1.512 |

| angle | value (degrees) |
| --- | --- |
| C1-C2-C3 | 124.5 |
| C2-C3-C4 | 111.8 |
| C3-C4-P5 | 111.6 |
| C4-P5-C6 | 100.6 |
| P5-C6-C7 | 117.7 |
| P5-C6-C8 | 117.6 |
| C7-C6-C8 | 59.3 |
| C6-C7-C8 | 60.4 |
| C7-C8-C6 | 60.3 |